**Bond lengths and angles (calculated, gas phase, atoms numbered as in the SMILES, hydrogens last)**

CS[C@@]1(C)C[C@@H](O)[C@H]1CN

{"bond": "C1-S2", "length_angstrom": 1.804}
{"bond": "S2-C3", "length_angstrom": 1.808}
{"bond": "C3-C4", "length_angstrom": 1.520}
{"bond": "C3-C5", "length_angstrom": 1.547}
{"bond": "C5-C6", "length_angstrom": 1.545}
{"bond": "C6-O7", "length_angstrom": 1.397}
{"bond": "C6-C8", "length_angstrom": 1.560}
{"bond": "C8-C9", "length_angstrom": 1.520}
{"bond": "C9-N10", "length_angstrom": 1.470}
{"bond": "C8-C3", "length_angstrom": 1.563}
{"bond": "C1-H11", "length_angstrom": 1.087}
{"bond": "C1-H12", "length_angstrom": 1.088}
{"bond": "C1-H13", "length_angstrom": 1.087}
{"bond": "C4-H14", "length_angstrom": 1.091}
{"bond": "C4-H15", "length_angstrom": 1.090}
{"bond": "C4-H16", "length_angstrom": 1.089}
{"bond": "C5-H17", "length_angstrom": 1.089}
{"bond": "C5-H18", "length_angstrom": 1.089}
{"bond": "C6-H19", "length_angstrom": 1.088}
{"bond": "O7-H20", "length_angstrom": 0.971}
{"bond": "C8-H21", "length_angstrom": 1.092}
{"bond": "C9-H22", "length_angstrom": 1.091}
{"bond": "C9-H23", "length_angstrom": 1.095}
{"bond": "N10-H24", "length_angstrom": 1.011}
{"bond": "N10-H25", "length_angstrom": 1.014}

{"angle": "C1-S2-C3", "value_degrees": 101.7}
{"angle": "S2-C3-C4", "value_degrees": 111.8}
{"angle": "S2-C3-C5", "value_degrees": 111.8}
{"angle": "S2-C3-C8", "value_degrees": 118.9}
{"angle": "C4-C3-C5", "value_degrees": 111.8}
{"angle": "C4-C3-C8", "value_degrees": 111.4}
{"angle": "C5-C3-C8", "value_degrees": 89.2}
{"angle": "C3-C5-C6", "value_degrees": 88.6}
{"angle": "C5-C6-O7", "value_degrees": 118.8}
{"angle": "C5-C6-C8", "value_degrees": 89.5}
{"angle": "O7-C6-C8", "value_degrees": 118.6}
{"angle": "C6-C8-C9", "value_degrees": 114.5}
{"angle": "C6-C8-C3", "value_degrees": 87.5}
{"angle": "C9-C8-C3", "value_degrees": 118.7}

CS[C@@H](c1ccccc1)[C@@H]1CO1

{"bond": "C1-S2", "length_angstrom": 1.802}
{"bond": "S2-C3", "length_angstrom": 1.821}
{"bond": "C3-C4", "length_angstrom": 1.508}
{"bond": "C4:C5", "length_angstrom": 1.396}
{"bond": "C5:C6", "length_angstrom": 1.388}
{"bond": "C6:C7", "length_angstrom": 1.392}
{"bond": "C7:C8", "length_angstrom": 1.389}
{"bond": "C8:C9", "length_angstrom": 1.393}
{"bond": "C3-C10", "length_angstrom": 1.511}
{"bond": "C10-C11", "length_angstrom": 1.459}
{"bond": "C11-O12", "length_angstrom": 1.435}
{"bond": "C9:C4", "length_angstrom": 1.394}
{"bond": "O12-C10", "length_angstrom": 1.428}
{"bond": "C1-H13", "length_angstrom": 1.088}
{"bond": "C1-H14", "length_angstrom": 1.088}
{"bond": "C1-H15", "length_angstrom": 1.085}
{"bond": "C3-H16", "length_angstrom": 1.093}
{"bond": "C5-H17", "length_angstrom": 1.082}
{"bond": "C6-H18", "length_angstrom": 1.081}
{"bond": "C7-H19", "length_angstrom": 1.081}
{"bond": "C8-H20", "length_angstrom": 1.081}
{"bond": "C9-H21", "length_angstrom": 1.081}
{"bond": "C10-H22", "length_angstrom": 1.087}
{"bond": "C11-H23", "length_angstrom": 1.081}
{"bond": "C11-H24", "length_angstrom": 1.082}

{"angle": "C1-S2-C3", "value_degrees": 102.1}
{"angle": "S2-C3-C4", "value_degrees": 111.7}
{"angle": "S2-C3-C10", "value_degrees": 114.6}
{"angle": "C4-C3-C10", "value_degrees": 112.5}
{"angle": "C3-C4-C5", "value_degrees": 119.6}
{"angle": "C3-C4-C9", "value_degrees": 121.4}
{"angle": "C5-C4-C9", "value_degrees": 119.0}
{"angle": "C4-C5-C6", "value_degrees": 120.7}
{"angle": "C5-C6-C7", "value_degrees": 120.0}
{"angle": "C6-C7-C8", "value_degrees": 119.6}
{"angle": "C7-C8-C9", "value_degrees": 120.3}
{"angle": "C8-C9-C4", "value_degrees": 120.3}
{"angle": "C3-C10-C11", "value_degrees": 123.9}
{"angle": "C3-C10-O12", "value_degrees": 118.2}

CP(C)O[C@@H](C(=O)OC/C=N/O)/C(=N/O)c1cnns1

{"bond": "C1-P2", "length_angstrom": 1.821}
{"bond": "P2-C3", "length_angstrom": 1.824}
{"bond": "P2-O4", "length_angstrom": 1.673}
{"bond": "O4-C5", "length_angstrom": 1.404}
{"bond": "C5-C6", "length_angstrom": 1.532}
{"bond": "C6=O7", "length_angstrom": 1.199}
{"bond": "C6-O8", "length_angstrom": 1.339}
{"bond": "O8-C9", "length_angstrom": 1.428}
{"bond": "C9-C10", "length_angstrom": 1.496}
{"bond": "C10=N11", "length_angstrom": 1.270}
{"bond": "N11-O12", "length_angstrom": 1.391}
{"bond": "C5-C13", "length_angstrom": 1.506}
{"bond": "C13=N14", "length_angstrom": 1.283}
{"bond": "N14-O15", "length_angstrom": 1.390}
{"bond": "C13-C16", "length_angstrom": 1.457}
{"bond": "C16:C17", "length_angstrom": 1.379}
{"bond": "C17:N18", "length_angstrom": 1.355}
{"bond": "N18:N19", "length_angstrom": 1.298}
{"bond": "N19:S20", "length_angstrom": 1.662}
{"bond": "S20:C16", "length_angstrom": 1.696}
{"bond": "C1-H21", "length_angstrom": 1.087}
{"bond": "C1-H22", "length_angstrom": 1.090}
{"bond": "C1-H23", "length_angstrom": 1.091}
{"bond": "C3-H24", "length_angstrom": 1.091}
{"bond": "C3-H25", "length_angstrom": 1.088}
{"bond": "C3-H26", "length_angstrom": 1.090}
{"bond": "C5-H27", "length_angstrom": 1.094}
{"bond": "C9-H28", "length_angstrom": 1.088}
{"bond": "C9-H29", "length_angstrom": 1.090}
{"bond": "C10-H30", "length_angstrom": 1.087}
{"bond": "O12-H31", "length_angstrom": 0.964}
{"bond": "O15-H32", "length_angstrom": 0.960}
{"bond": "C17-H33", "length_angstrom": 1.077}

{"angle": "C1-P2-C3", "value_degrees": 98.7}
{"angle": "C1-P2-O4", "value_degrees": 99.2}
{"angle": "C3-P2-O4", "value_degrees": 97.4}
{"angle": "P2-O4-C5", "value_degrees": 117.1}
{"angle": "O4-C5-C6", "value_degrees": 110.8}
{"angle": "O4-C5-C13", "value_degrees": 109.1}
{"angle": "C6-C5-C13", "value_degrees": 110.5}
{"angle": "C5-C6-O7", "value_degrees": 124.5}
{"angle": "C5-C6-O8", "value_degrees": 110.1}
{"angle": "O7-C6-O8", "value_degrees": 125.3}
{"angle": "C6-O8-C9", "value_degrees": 115.6}
{"angle": "O8-C9-C10", "value_degrees": 112.6}
{"angle": "C9-C10-N11", "value_degrees": 120.4}
{"angle": "C10-N11-O12", "value_degrees": 111.3}